**Calculated isomers (isolated molecules, 298.15 K)**

**C8H16BrN (±1.9 kJ/mol)**

{"isomer": "CC[C@H]1C[C@@H](Br)CC[C@@H]1N", "relative_enthalpy_kj_per_mol": 0.0}
{"isomer": "CN(C)[C@@H]1CC[C@@H](Br)CC1", "relative_enthalpy_kj_per_mol": 57.8}
{"isomer": "CN(C)[C@H]1CCC[C@H](Br)C1", "relative_enthalpy_kj_per_mol": 57.8}
{"isomer": "CN(C)[C@H]1CCCC[C@H]1Br", "relative_enthalpy_kj_per_mol": 64.8}

**C11H11N3O5 (±3 kJ/mol)**

{"isomer": "Cc1c(C(N)=O)c(C(N)=O)cc(C(N)=O)c1C(=O)O", "relative_enthalpy_kj_per_mol": 0.0}
{"isomer": "C#C[C@H](CC(N)=O)Oc1onc(C(C)=O)c1C(N)=O", "relative_enthalpy_kj_per_mol": 447.8}

**C5H11N3O (±0.8 kJ/mol)**

{"isomer": "CN(C)C/N=C/C(N)=O", "relative_enthalpy_kj_per_mol": 0.0}
{"isomer": "CN(C)C/N=C\\C(N)=O", "relative_enthalpy_kj_per_mol": 21.0}

**C11H12BrN3O6S (±1.3 kJ/mol)**

{"isomer": "CO[C@]1([N+](=O)[O-])C[C@@](Br)(S(N)(=O)=O)[C@@H](C=O)c2ccncc21", "relative_enthalpy_kj_per_mol": 0.0}
{"isomer": "CO[C@]1([N+](=O)[O-])C[C@@](Br)(S(N)(=O)=O)[C@H](C=O)c2ccncc21", "relative_enthalpy_kj_per_mol": 3.7}
{"isomer": "CO[C@]1([N+](=O)[O-])C[C@](Br)(S(N)(=O)=O)[C@@H](C=O)c2ccncc21", "relative_enthalpy_kj_per_mol": 6.2}
{"isomer": "CO[C@]1([N+](=O)[O-])C[C@](Br)(S(N)(=O)=O)[C@H](C=O)c2ccncc21", "relative_enthalpy_kj_per_mol": 8.7}

**C9H13NO (±0.9 kJ/mol)**

{"isomer": "C#C[C@H]1C[C@H](CN)CCC1=O", "relative_enthalpy_kj_per_mol": 0.0}
{"isomer": "C#C[C@H]1C[C@@H](CN)CCC1=O", "relative_enthalpy_kj_per_mol": 4.4}

**C6H5N3S2 (±2 kJ/mol)**

{"isomer": "CSc1snc2cncnc12", "relative_enthalpy_kj_per_mol": 0.0}
{"isomer": "N#CNC(=S)Nc1cccs1", "relative_enthalpy_kj_per_mol": 16.8}
{"isomer": "CSc1nncc2ncsc12", "relative_enthalpy_kj_per_mol": 31.4}

**C9H16O2 (±0.9 kJ/mol)**

{"isomer": "OCC[C@H]1CC[C@H]2CCO[C@@H]12", "relative_enthalpy_kj_per_mol": 0.0}
{"isomer": "OCC[C@H]1CC[C@@H]2CCO[C@H]12", "relative_enthalpy_kj_per_mol": 1.1}
{"isomer": "OCC[C@H]1CC[C@H]2CCO[C@H]12", "relative_enthalpy_kj_per_mol": 43.1}
{"isomer": "OCC[C@H]1CC[C@@H]2CCO[C@@H]12", "relative_enthalpy_kj_per_mol": 52.4}

**C16H23ClN4O2Si (±1.4 kJ/mol)**

{"isomer": "CO[C@H](Cc1cccnc1)Cc1c([Si](C)(C)C)nn(/C=N\\O)c1Cl", "relative_enthalpy_kj_per_mol": 0.0}
{"isomer": "CO[C@H](Cc1cccnc1)Cc1c([Si](C)(C)C)nn(/C=N/O)c1Cl", "relative_enthalpy_kj_per_mol": 9.0}